## Proton affinities (computed, gas phase, 298.15 K, ±0.5 kcal/mol)

### Fc1ccc(C2=NCCO2)cc1

ion formed: atom | proton affinity (kcal/mol)
Fc1ccc(C2=[NH+]CCO2)cc1: N | 226.3

### N#CCC1=NCCO1

N#CCC1=[NH+]CCO1: N | 216.0
[NH+]#CCC1=NCCO1: N | 188.0
N#CCC1=NCC[OH+]1: O | 175.5

### N#Cc1ccc(C2=NCCO2)cc1

N#Cc1ccc(C2=[NH+]CCO2)cc1: N | 220.0
[NH+]#Cc1ccc(C2=NCCO2)cc1: N | 195.7